Electron affinities of radicals, computed (gas phase, 298.15 K, machine-learned potential, ±0.5 kcal/mol):

radical: anion; electron affinity (kcal/mol)
CC(=O)c1ccccc1C[O]: CC(=O)c1ccccc1C[O-]; 54.2
[CH2]C(=O)c1ccccc1CO: [CH2-]C(=O)c1ccccc1CO; 60.6